## Bond lengths and angles of CC(=O)NN1CCC(Cc2ccccc2)CC1 (calculated, isolated molecules, atoms numbered as in the SMILES, hydrogens last)

bond: length (Å)
C1-C2: 1.505
C2=O3: 1.216
C2-N4: 1.369
N4-N5: 1.396
N5-C6: 1.461
C6-C7: 1.518
C7-C8: 1.525
C8-C9: 1.531
C9-C10: 1.504
C10:C11: 1.396
C11:C12: 1.390
C12:C13: 1.392
C13:C14: 1.390
C14:C15: 1.391
C8-C16: 1.524
C16-C17: 1.519
C17-N5: 1.462
C15:C10: 1.394
C1-H18: 1.085
C1-H19: 1.089
C1-H20: 1.088
N4-H21: 1.014
C6-H22: 1.103
C6-H23: 1.088
C7-H24: 1.094
C7-H25: 1.091
C8-H26: 1.097
C9-H27: 1.093
C9-H28: 1.093
C11-H29: 1.083
C12-H30: 1.081
C13-H31: 1.081
C14-H32: 1.081
C15-H33: 1.083
C16-H34: 1.094
C16-H35: 1.092
C17-H36: 1.089
C17-H37: 1.103

angle: value (degrees)
C1-C2-O3: 123.4
C1-C2-N4: 116.2
O3-C2-N4: 120.3
C2-N4-N5: 122.1
N4-N5-C6: 109.7
N4-N5-C17: 110.4
C6-N5-C17: 111.3
N5-C6-C7: 110.3
C6-C7-C8: 111.3
C7-C8-C9: 112.1
C7-C8-C16: 109.1
C9-C8-C16: 111.0
C8-C9-C10: 113.1
C9-C10-C11: 120.3